Vibrations, computed (isolated molecules, harmonic):

**OCCc1ccc(-c2ccccc2)cc1, C14H14O**

Frequencies (harmonic, cm-1): 35, 45, 73, 90, 115, 157, 233, 288, 291, 348, 379, 400, 411, 419, 476, 521, 556, 597, 626, 650, 709, 710, 744, 777, 804, 843, 857, 859, 886, 933, 954, 974, 988, 990, 1005, 1015, 1026, 1043, 1051, 1062, 1094, 1101, 1131, 1173, 1197, 1199, 1206, 1226, 1235, 1296, 1317, 1324, 1347, 1358, 1366, 1387, 1424, 1438, 1483, 1485, 1515, 1526, 1560, 1608, 1631, 1652, 1663, 3010, 3044, 3098, 3107, 3167, 3173, 3178, 3181, 3189, 3191, 3193, 3199, 3209, 3812
Zero-point energy: 152.4 kcal/mol
Entropy at 298.15 K (vibrations below 60 cm^-1 counted as 60): 472.8 J/(mol K)
Rotational constants (GHz): 1.939, 0.258, 0.242

**OCCc1ccc(B(O)O)cc1, C8H11BO3**

Frequencies (harmonic, cm-1): 26, 48, 57, 114, 146, 187, 274, 308, 344, 360, 405, 431, 442, 490, 496, 547, 588, 647, 660, 669, 759, 802, 833, 864, 889, 954, 971, 994, 1001, 1028, 1041, 1051, 1093, 1127, 1132, 1197, 1211, 1225, 1237, 1308, 1350, 1364, 1388, 1390, 1408, 1424, 1447, 1485, 1515, 1556, 1608, 1660, 3011, 3045, 3100, 3108, 3144, 3174, 3175, 3197, 3812, 3862, 3898
Zero-point energy: 117.3 kcal/mol
Entropy at 298.15 K (vibrations below 60 cm^-1 counted as 60): 449.0 J/(mol K)
Rotational constants (GHz): 2.337, 0.428, 0.397

**OCCc1ccc(CCO)cc1, C10H14O2**

Frequencies (harmonic, cm-1): 31, 57, 58, 92, 131, 179, 220, 318, 327, 346, 353, 396, 417, 431, 444, 550, 579, 650, 712, 753, 815, 829, 860, 881, 889, 950, 956, 974, 988, 1039, 1041, 1064, 1093, 1093, 1130, 1194, 1199, 1203, 1225, 1227, 1229, 1240, 1335, 1349, 1364, 1365, 1388, 1388, 1423, 1425, 1452, 1484, 1485, 1515, 1515, 1554, 1619, 1664, 3011, 3011, 3045, 3046, 3099, 3099, 3108, 3108, 3166, 3167, 3183, 3185, 3812, 3814
Zero-point energy: 140.6 kcal/mol
Entropy at 298.15 K (vibrations below 60 cm^-1 counted as 60): 456.5 J/(mol K)
Rotational constants (GHz): 2.522, 0.422, 0.400